Conformers of NCC(=O)O/N=C/C1CCC1, computed (isolated molecules, atoms numbered as in the SMILES, hydrogens last, ±0.4 kJ/mol)

| conformer | shape | relative energy (kJ/mol) |
| --- | --- | --- |
| 1 | H12-N1-C2-C3 -56°; N1-C2-C3-O4 1°; C2-C3-O5-N6 2°; C3-O5-N6-C7 -179°; N6-C7-C8-C9 129° | 0.00 |
| 2 | H12-N1-C2-C3 -60°; N1-C2-C3-O4 0°; C2-C3-O5-N6 -180°; C3-O5-N6-C7 -179°; N6-C7-C8-C9 130° | 1.02 |
| 3 | H12-N1-C2-C3 -57°; N1-C2-C3-O4 0°; C2-C3-O5-N6 1°; C3-O5-N6-C7 180°; N6-C7-C8-C9 -110° | 1.19 |
| 4 | H12-N1-C2-C3 54°; N1-C2-C3-O4 -9°; C2-C3-O5-N6 174°; C3-O5-N6-C7 169°; N6-C7-C8-C9 -104° | 4.06 |
| 5 | H12-N1-C2-C3 20°; N1-C2-C3-O4 -8°; C2-C3-O5-N6 3°; C3-O5-N6-C7 180°; N6-C7-C8-C9 -110° | 6.76 |